## Conformers (calculated, gas phase, atoms numbered as in the SMILES, hydrogens last, ±0.4 kJ/mol)

### CC(=O)c1ccc(F)s1

conformer: shape | energy above the lowest (kJ/mol)
1: C1-C2-C4-C5 0° | 0.00
2: C1-C2-C4-C5 -179° | 5.05

### CC(C)(C)c1ccc(C(=O)O)s1

1: C1-C2-C5-C6 0°; C7-C8-C9-O10 -180°; C8-C9-O11-H24 -180° | 0.00
2: C1-C2-C5-C6 0°; C7-C8-C9-O10 0°; C8-C9-O11-H24 180° | 0.26
3: C1-C2-C5-C6 4°; C7-C8-C9-O10 -178°; C8-C9-O11-H24 1° | 22.15
4: C1-C2-C5-C6 120°; C7-C8-C9-O10 0°; C8-C9-O11-H24 0° | 23.74